# Vibrations, computed (gas phase, harmonic)

## CC(C)[C@@H]1[C@@H](C)[C@]2(CCc3ccccc3)CC[C@@H](C)N[C@@H]12, C20H31N

Harmonic vibrations (cm^-1): 19, 28, 44, 55, 79, 95, 105, 133, 146, 191, 213, 231, 241, 243, 250, 260, 270, 293, 306, 307, 339, 354, 373, 398, 407, 410, 458, 474, 501, 505, 521, 554, 580, 619, 629, 662, 710, 727, 765, 769, 794, 828, 846, 855, 858, 888, 894, 921, 932, 933, 939, 963, 969, 986, 988, 997, 1003, 1013, 1018, 1023, 1040, 1049, 1059, 1071, 1092, 1104, 1109, 1124, 1145, 1152, 1166, 1174, 1182, 1194, 1197, 1207, 1208, 1229, 1235, 1236, 1251, 1262, 1267, 1298, 1316, 1323, 1326, 1336, 1343, 1347, 1356, 1358, 1364, 1380, 1389, 1392, 1402, 1407, 1412, 1415, 1421, 1439, 1479, 1487, 1490, 1493, 1494, 1497, 1500, 1504, 1506, 1507, 1510, 1513, 1518, 1521, 1532, 1632, 1654, 2978, 2999, 3008, 3019, 3020, 3022, 3024, 3026, 3029, 3032, 3034, 3039, 3047, 3065, 3072, 3076, 3093, 3098, 3099, 3102, 3103, 3108, 3115, 3115, 3127, 3162, 3166, 3184, 3193, 3206, 3485
Zero-point energy: 1240 kJ/mol
Entropy at 298.15 K (vibrations below 60 cm^-1 counted as 60): 618.4 J/(mol K)
Rotational constants (GHz): 0.395, 0.192, 0.154

## C=CCCC(=O)C(=O)CS, C7H10O2S

Harmonic vibrations (cm^-1): 27, 43, 72, 90, 101, 134, 158, 252, 275, 300, 350, 386, 437, 532, 550, 642, 655, 736, 780, 800, 833, 939, 941, 964, 994, 1023, 1041, 1086, 1123, 1170, 1223, 1254, 1271, 1309, 1322, 1335, 1410, 1448, 1451, 1463, 1492, 1697, 1760, 1767, 2715, 3039, 3047, 3075, 3098, 3099, 3139, 3147, 3169, 3237
Zero-point energy: 409 kJ/mol
Entropy at 298.15 K (vibrations below 60 cm^-1 counted as 60): 456.0 J/(mol K)
Rotational constants (GHz): 2.741, 0.454, 0.421